Calculated conformers of CC#CNC(=S)N[SiH3] (isolated molecules, atoms numbered as in the SMILES, hydrogens last, machine-learned potential, ±0.1 kcal/mol)

{"conformer": "1", "shape": "C3-N4-C5-S6 -180°; N4-C5-N7-Si8 180°", "delta_e_kcal_per_mol": 0.00}
{"conformer": "2", "shape": "C3-N4-C5-S6 -180°; N4-C5-N7-Si8 -180°", "delta_e_kcal_per_mol": 0.01}
{"conformer": "3", "shape": "C3-N4-C5-S6 0°; N4-C5-N7-Si8 -180°", "delta_e_kcal_per_mol": 5.24}
{"conformer": "4", "shape": "C3-N4-C5-S6 180°; N4-C5-N7-Si8 -1°", "delta_e_kcal_per_mol": 5.45}